Conformers of CN(C)[C@@H]1[C@@H]2CCC[C@@H]21 (computed, gas phase, atoms numbered as in the SMILES, hydrogens last, ±0.4 kJ/mol)

| conformer | shape | ΔE (kJ/mol) |
| --- | --- | --- |
| 1 | C1-N2-C4-C5 -82° | 0.00 |
| 2 | C1-N2-C4-C5 154° | 5.89 |